Distorted molecules: calculated positions (bohr) and forces (hartree/bohr, ±0.00018); atoms in the order of the SMILES, hydrogens last

COc1nccc(CCl)n1

Energy above the relaxed shape: 0.2764 hartree

atom x y z Fx Fy Fz
C1 -2.439 -3.789 -3.818 -0.1493 -0.0209 0.0079
O2 -2.762 -2.573 -1.590 -0.0654 -0.0033 0.0639
C3 -1.162 -1.045 -0.588 0.0894 -0.0848 -0.2653
N4 1.109 -0.757 -2.663 -0.1148 -0.0323 0.0863
C5 2.741 0.480 -1.389 0.0740 0.0554 -0.0877
C6 2.905 2.069 0.576 -0.2532 -0.1361 0.0468
C7 0.201 1.635 2.077 0.1855 0.0670 0.0319
C8 -0.225 2.555 4.734 0.1171 0.0346 -0.0349
Cl9 1.709 5.687 5.267 -0.0159 -0.0259 -0.0087
N10 -1.075 -0.253 1.479 -0.0921 0.0052 0.1339
H11 -4.226 -5.286 -4.123 0.0360 0.0526 0.0066
H12 -2.174 -2.603 -5.243 0.0045 0.0486 -0.0651
H13 -1.155 -5.005 -3.735 0.1241 -0.0957 0.0092
H14 3.913 1.071 -2.909 0.0519 -0.0029 -0.0051
H15 3.967 3.309 1.139 0.1213 0.1297 0.0495
H16 0.486 1.668 6.352 0.0028 -0.0294 0.0129
H17 -1.891 3.261 4.799 -0.1159 0.0381 0.0177

O=C(O)CC(=O)O[C@@H]1CO1

Energy above the relaxed shape: 0.2123 hartree

atom x y z Fx Fy Fz
O1 -1.727 -3.953 6.260 0.0590 0.1220 -0.0688
C2 -0.472 -1.928 5.066 -0.1055 -0.2267 0.0441
O3 1.070 -0.618 6.331 0.0188 0.0462 -0.0426
C4 -0.472 -2.250 1.956 -0.0875 -0.1209 0.1267
C5 0.228 -0.054 0.996 0.0486 0.1293 -0.1261
O6 1.844 1.627 1.646 -0.0607 -0.0622 -0.0088
O7 -1.063 -0.102 -1.369 0.0799 0.0754 0.0107
C8 0.427 2.234 -2.896 -0.2113 -0.0323 0.0271
C9 -0.182 1.950 -5.686 -0.0013 0.0240 0.0082
O10 2.253 1.879 -4.182 0.1381 -0.0200 -0.0932
H11 1.536 0.269 4.699 0.0345 0.0298 0.0329
H12 -2.772 -2.653 1.463 0.0715 0.0068 0.0145
H13 0.708 -3.969 1.395 -0.0163 0.0269 0.0116
H14 -0.296 3.851 -2.047 0.0078 0.0281 0.0278
H15 -0.681 3.610 -6.933 0.0232 -0.0123 0.0242
H16 -0.598 0.220 -6.641 0.0011 -0.0139 0.0117

C[Si](C)(C)[C@@H](C=O)/C=C\C1CCC1

Energy above the relaxed shape: 0.3404 hartree

atom x y z Fx Fy Fz
C1 3.356 1.418 1.265 0.0094 0.0118 0.0333
Si2 2.847 1.552 -2.145 -0.0139 0.0392 -0.0459
C3 3.557 5.038 -3.504 0.0305 -0.2940 -0.1189
C4 4.610 -1.150 -4.086 -0.0344 0.0787 0.0152
C5 -0.589 0.818 -2.746 -0.0577 -0.0212 0.0541
C6 -1.647 1.263 -5.378 0.0205 0.1224 0.1038
O7 -1.474 -0.018 -7.101 -0.0034 -0.0695 -0.0920
C8 -0.959 -2.029 -1.842 0.0208 0.0601 -0.1249
C9 -1.659 -2.936 0.271 -0.0284 0.0111 0.0212
C10 -2.486 -1.643 2.407 -0.0131 0.1507 0.1606
C11 -5.276 -1.507 4.261 0.0956 -0.1792 -0.0150
C12 -3.767 -1.528 6.908 0.0325 0.0008 -0.1486
C13 -1.098 -2.322 5.069 -0.0748 0.1664 0.0269
H14 5.473 1.718 1.470 -0.0218 -0.0121 0.0042
H15 2.468 3.099 2.571 0.0140 -0.0496 -0.0358
H16 2.751 -0.629 1.697 0.0120 0.0352 0.0109
H17 2.717 6.341 -3.023 -0.1623 0.2338 0.0973
H18 3.154 4.670 -5.543 0.0117 0.0083 0.0111
H19 5.321 5.179 -3.136 0.1262 0.0165 0.0139
H20 4.234 -2.525 -2.769 0.0023 -0.0484 0.0152
H21 6.393 -0.351 -4.145 0.0466 -0.0004 0.0037
H22 3.942 -1.197 -5.979 -0.0146 -0.0118 -0.0099
H23 -1.972 1.972 -1.409 0.0346 -0.0148 -0.0238
H24 -2.197 3.554 -5.419 0.0001 -0.0472 -0.0094
H25 -0.991 -3.181 -3.596 0.0099 -0.0031 0.0188
H26 -2.232 -4.743 0.200 -0.0120 -0.0717 0.0030
H27 -2.324 0.897 2.654 0.0082 -0.0709 -0.0295
H28 -5.843 -3.888 3.624 0.0038 0.0660 0.0297
H29 -6.721 -0.495 3.658 -0.0628 0.0563 -0.0215
H30 -3.590 0.323 7.384 0.0131 0.0578 0.0149
H31 -4.393 -2.423 8.459 -0.0222 -0.0487 0.0450
H32 -1.031 -4.089 5.179 0.0252 -0.1518 0.0154
H33 0.312 -1.060 5.979 0.0045 -0.0206 -0.0232

CP(C)[C@@H]1C[C@@H]1/C=C/OC(F)(F)F

Energy above the relaxed shape: 0.0192 hartree

atom x y z Fx Fy Fz
C1 3.425 0.672 3.171 -0.0043 -0.0226 0.0439
P2 2.392 2.811 0.816 -0.0049 0.0037 -0.0401
C3 5.420 4.397 -0.064 -0.0083 -0.0310 0.0279
C4 2.241 0.499 -1.867 0.0104 0.0210 0.0072
C5 0.759 1.192 -4.234 0.0112 0.0111 -0.0013
C6 -0.157 -0.850 -2.537 -0.0222 0.0577 0.0308
C7 -2.473 -0.383 -0.990 -0.0007 -0.0236 -0.0023
C8 -3.976 -2.337 -0.391 -0.0045 0.0529 0.0064
O9 -6.230 -1.841 0.890 0.0085 0.0020 -0.0125
C10 -7.063 -3.761 2.302 0.0158 0.0457 0.0436
F11 -9.062 -2.879 3.502 -0.0153 -0.0079 -0.0015
F12 -5.374 -4.336 4.127 0.0031 -0.0067 -0.0034
F13 -7.549 -5.785 1.082 -0.0128 -0.0342 -0.0217
H14 1.845 -0.664 3.721 0.0159 0.0150 -0.0097
H15 3.851 1.723 4.942 -0.0010 -0.0054 -0.0108
H16 5.082 -0.471 2.712 -0.0006 0.0015 -0.0030
H17 5.935 5.514 1.565 0.0045 0.0072 0.0016
H18 6.866 2.968 -0.375 0.0027 0.0000 -0.0010
H19 5.207 5.510 -1.687 -0.0044 0.0176 -0.0213
H20 3.991 -0.556 -2.166 -0.0049 0.0012 0.0006
H21 -0.192 3.013 -4.169 -0.0012 -0.0056 -0.0002
H22 1.580 0.738 -6.054 -0.0020 -0.0020 0.0027
H23 0.147 -2.642 -3.102 0.0036 -0.0592 -0.0201
H24 -2.934 1.510 -0.322 0.0019 -0.0054 -0.0038
H25 -3.757 -4.215 -0.888 0.0096 -0.0329 -0.0117

C#CCC[C@@](O)(F)OC

Energy above the relaxed shape: 0.0721 hartree

atom x y z Fx Fy Fz
C1 -4.864 1.409 2.583 -0.0756 -0.0435 0.0447
C2 -3.205 2.197 1.286 0.0300 0.0310 -0.0185
C3 -1.131 3.306 -0.242 0.0152 -0.0001 0.0891
C4 -0.264 1.511 -2.075 -0.0406 0.0483 -0.1163
C5 0.573 -0.916 -1.363 0.0971 -0.0549 0.0136
O6 -0.926 -2.630 -0.489 -0.1359 -0.0224 0.0463
F7 1.711 -2.082 -3.498 -0.0098 0.0111 0.0033
O8 2.478 -0.746 0.445 0.0231 0.0602 -0.0099
C9 3.724 -2.898 1.288 -0.0046 0.0123 0.0586
H10 -6.578 0.497 3.625 0.0475 0.0260 -0.0262
H11 0.590 3.602 1.090 -0.0310 -0.0004 -0.0155
H12 -1.614 5.126 -0.951 -0.0067 0.0095 -0.0101
H13 1.053 2.557 -3.244 0.0213 -0.0097 0.0043
H14 -1.737 1.324 -3.694 0.0132 -0.0091 0.0314
H15 -2.436 -1.815 0.623 0.0570 -0.0247 -0.0427
H16 5.152 -2.180 2.852 -0.0368 -0.0191 -0.0274
H17 4.812 -3.807 -0.059 0.0205 -0.0144 -0.0344
H18 2.230 -4.209 1.921 0.0160 -0.0001 0.0097

c1ccc(CCO[SiH2]C2CC2)cc1

Energy above the relaxed shape: 0.0106 hartree

atom x y z Fx Fy Fz
C1 3.216 -0.107 4.661 -0.0047 0.0023 -0.0024
C2 0.701 -0.794 4.994 -0.0324 0.0042 -0.0060
C3 -1.356 0.483 3.774 0.1297 0.0350 -0.0169
C4 -0.624 2.544 2.158 -0.0222 -0.0189 0.0136
C5 -2.667 3.866 0.697 0.0013 0.0028 -0.0021
C6 -3.191 2.572 -1.821 0.0003 0.0002 0.0002
O7 -1.010 2.676 -3.370 0.0002 -0.0003 -0.0004
Si8 0.383 0.139 -4.489 -0.0004 0.0002 0.0005
C9 0.875 -2.328 -2.091 -0.0004 -0.0003 -0.0004
C10 -1.162 -4.293 -1.641 0.0003 -0.0001 0.0005
C11 1.201 -5.034 -2.987 0.0003 -0.0001 -0.0002
C12 1.903 3.228 1.850 -0.0026 -0.0049 0.0036
C13 3.813 1.914 3.089 0.0001 0.0003 -0.0001
H14 4.698 -1.130 5.627 -0.0011 -0.0002 0.0001
H15 0.221 -2.349 6.231 0.0026 -0.0014 0.0012
H16 -3.155 -0.019 4.016 -0.0693 -0.0194 0.0095
H17 -2.123 5.819 0.321 -0.0007 0.0000 -0.0003
H18 -4.420 3.895 1.785 0.0001 0.0003 0.0000
H19 -4.731 3.531 -2.798 -0.0003 0.0002 -0.0002
H20 -3.766 0.615 -1.477 -0.0001 -0.0003 0.0000
H21 2.773 1.065 -5.572 0.0001 0.0001 -0.0002
H22 -1.177 -1.048 -6.498 0.0001 -0.0001 0.0001
H23 1.959 -1.836 -0.427 0.0002 0.0001 0.0003
H24 -1.411 -4.934 0.280 -0.0001 0.0001 -0.0003
H25 -2.880 -4.176 -2.741 -0.0001 0.0000 -0.0002
H26 1.077 -5.409 -4.992 0.0000 0.0001 0.0002
H27 2.557 -6.184 -1.986 -0.0001 0.0001 -0.0001
H28 2.369 4.786 0.611 -0.0008 0.0000 -0.0001
H29 5.762 2.463 2.822 0.0001 0.0000 0.0001